# Bond dissociation enthalpies (calculated, gas phase, 298.15 K, ±1.9 kJ/mol)

## C=CCC(C)(N)O

| bond | radicals formed | bond dissociation enthalpy (kJ/mol) |
| --- | --- | --- |
| C-C | [CH2]C=C + C[C](N)O | 302.4 |
| C-C | C=CC[C](N)O + [CH3] | 362.5 |
| C-N | C=CC[C](C)O + [NH2] | 366.9 |
| C-H | C=C[CH]C(C)(N)O + [H] | 374.6 |
| C-O | C=CC[C](C)N + [OH] | 396.8 |
| N-H | C=CCC(C)([NH])O + [H] | 426.7 |
| C-C | [CH]=C + [CH2]C(C)(N)O | 428.1 |
| C-H | [CH2]C(N)(O)CC=C + [H] | 433.1 |
| O-H | C=CCC(C)(N)[O] + [H] | 439.8 |
| C-H | C=[C]CC(C)(N)O + [H] | 449.5 |
| C-H | [CH]=CCC(C)(N)O + [H] | 465.2 |

## CC1CC(CO)C(=O)O1

| bond | radicals formed | bond dissociation enthalpy (kJ/mol) |
| --- | --- | --- |
| C-C | CC1C[CH]C(=O)O1 + [CH2]O | 352.6 |
| C-C | [CH3] + O=C1O[CH]CC1CO | 379.6 |
| C-H | CC1C[C](CO)C(=O)O1 + [H] | 392.2 |
| C-H | CC1CC([CH]O)C(=O)O1 + [H] | 395.0 |
| C-H | C[C]1CC(CO)C(=O)O1 + [H] | 403.0 |
| C-O | [CH2]C1CC(C)OC1=O + [OH] | 405.0 |
| C-H | CC1[CH]C(CO)C(=O)O1 + [H] | 417.6 |
| C-H | [CH2]C1CC(CO)C(=O)O1 + [H] | 431.6 |
| O-H | CC1CC(C[O])C(=O)O1 + [H] | 449.7 |